Computed isomers (isolated molecules, 298.15 K, from a machine-learned potential, ±1 kJ/mol)

C7H8F3NO2:

isomer,ΔH relative to the lowest isomer listed (kJ/mol)
NC(=O)CC(=O)/C=C/CC(F)(F)F,0.0
NC(=O)CC(=O)/C=C\CC(F)(F)F,4.8

C10H19NO:

isomer,ΔH relative to the lowest isomer listed (kJ/mol)
C1CCC[C@@H]2NCOC[C@H]2CC1,0.0
C1CCC[C@@H]2NCOC[C@@H]2CC1,16.8

C12H21F3N4:

isomer,ΔH relative to the lowest isomer listed (kJ/mol)
C[C@@]1(C(F)(F)F)[C@H](/C=C/[C@@H]2CN2)CNCC[C@@H]1NN,0.0
C[C@@]1(C(F)(F)F)[C@@H](/C=C\[C@@H]2CN2)CNCC[C@H]1NN,3.7
C[C@@]1(C(F)(F)F)[C@@H](NN)CCNC[C@@H]1/C=C\[C@H]1CN1,10.7
C[C@@]1(C(F)(F)F)[C@H](/C=C\[C@@H]2CN2)CNCC[C@@H]1NN,12.4

C9H16O2S2:

isomer,ΔH relative to the lowest isomer listed (kJ/mol)
C=C[C@H](C[C@H](C=C)S(C)(=O)=O)SC,0.0
C=C[C@@H](C[C@H](C=C)S(C)(=O)=O)SC,9.2